## Enthalpies of homolysis (calculated, gas phase, 298.15 K, ±2 kJ/mol)

### NCO[SiH3]

bond  radicals formed       enthalpy of homolysis (kJ/mol)
C-N   [NH2] + [CH2]O[SiH3]  372.4
Si-H  NCO[SiH2] + [H]       387.8
C-H   N[CH]O[SiH3] + [H]    394.5
C-O   [CH2]N + [O][SiH3]    395.9
N-H   [NH]CO[SiH3] + [H]    429.0
O-Si  NC[O] + [SiH3]        467.9

### NC[SiH2]OCCc1ccccc1

bond  radicals formed                 enthalpy of homolysis (kJ/mol)
C-C   [CH2]O[SiH2]CN + [CH2]c1ccccc1  324.1
C-Si  [CH2]N + [SiH2]OCCc1ccccc1      337.7
C-N   [NH2] + [CH2][SiH2]OCCc1ccccc1  338.3
C-H   N[CH][SiH2]OCCc1ccccc1 + [H]    350.5
C-H   NC[SiH2]OC[CH]c1ccccc1 + [H]    381.5
Si-H  NC[SiH]OCCc1ccccc1 + [H]        393.3
C-O   NC[SiH2][O] + [CH2]Cc1ccccc1    395.2
N-H   [NH]C[SiH2]OCCc1ccccc1 + [H]    398.9
C-H   NC[SiH2]O[CH]Cc1ccccc1 + [H]    402.0
C-C   [CH2]CO[SiH2]CN + [c]1ccccc1    446.7
C-H   NC[SiH2]OCCc1c[c]ccc1 + [H]     470.8
C-H   NC[SiH2]OCCc1[c]cccc1 + [H]     471.1
C-H   NC[SiH2]OCCc1cc[c]cc1 + [H]     472.4
O-Si  NC[SiH2] + [O]CCc1ccccc1        492.6

### NC[SiH2]OC[N+](=O)[O-]

bond  radicals formed                    enthalpy of homolysis (kJ/mol)
C-N   [CH2]O[SiH2]CN + O=[N+][O-]        255.9
C-N   [NH2] + [CH2][SiH2]OC[N+](=O)[O-]  339.7
C-Si  [CH2]N + O=[N+]([O-])CO[SiH2]      340.7
C-H   N[CH][SiH2]OC[N+](=O)[O-] + [H]    357.8
C-H   NC[SiH2]O[CH][N+](=O)[O-] + [H]    375.7
Si-H  NC[SiH]OC[N+](=O)[O-] + [H]        394.1
C-O   NC[SiH2][O] + [CH2][N+](=O)[O-]    395.0
N-H   [NH]C[SiH2]OC[N+](=O)[O-] + [H]    408.5
O-Si  NC[SiH2] + [O]C[N+](=O)[O-]        499.4

### Nc1ccc([SiH2]OCCc2ccccc2)cc1

bond  radicals formed                          enthalpy of homolysis (kJ/mol)
C-C   [CH2]O[SiH2]c1ccc(N)cc1 + [CH2]c1ccccc1  326.5
N-H   [NH]c1ccc([SiH2]OCCc2ccccc2)cc1 + [H]    383.9
C-H   Nc1ccc([SiH2]OC[CH]c2ccccc2)cc1 + [H]    386.3
Si-H  Nc1ccc([SiH]OCCc2ccccc2)cc1 + [H]        391.6
C-H   Nc1ccc([SiH2]O[CH]Cc2ccccc2)cc1 + [H]    401.8
C-O   Nc1ccc([SiH2][O])cc1 + [CH2]Cc1ccccc1    414.9
C-N   [NH2] + [c]1ccc([SiH2]OCCc2ccccc2)cc1    438.4
C-Si  Nc1cc[c]cc1 + [SiH2]OCCc1ccccc1          442.3
C-C   [CH2]CO[SiH2]c1ccc(N)cc1 + [c]1ccccc1    444.2
C-H   Nc1c[c]c([SiH2]OCCc2ccccc2)cc1 + [H]     468.4
C-H   Nc1ccc([SiH2]OCCc2c[c]ccc2)cc1 + [H]     470.7
C-H   Nc1ccc([SiH2]OCCc2cc[c]cc2)cc1 + [H]     471.7
C-H   Nc1[c]cc([SiH2]OCCc2ccccc2)cc1 + [H]     473.0
C-H   Nc1ccc([SiH2]OCCc2[c]cccc2)cc1 + [H]     473.4
O-Si  Nc1ccc([SiH2])cc1 + [O]CCc1ccccc1        486.0

### O=C(O)CCO[SiH2]CF

bond  radicals formed               enthalpy of homolysis (kJ/mol)
C-C   [CH2]C(=O)O + [CH2]O[SiH2]CF  356.7
C-Si  O=C(O)CCO[SiH2] + [CH2]F      357.2
Si-H  O=C(O)CCO[SiH]CF + [H]        389.1
C-C   O=[C]O + [CH2]CO[SiH2]CF      394.5
C-H   O=C(O)CCO[SiH2][CH]F + [H]    397.7
C-H   O=C(O)C[CH]O[SiH2]CF + [H]    404.0
C-H   O=C(O)[CH]CO[SiH2]CF + [H]    404.1
C-O   [CH2]CC(=O)O + [O][SiH2]CF    410.1
C-F   [CH2][SiH2]OCCC(=O)O + [F]    433.9
C-O   O=[C]CCO[SiH2]CF + [OH]       460.5
O-H   [O]C(=O)CCO[SiH2]CF + [H]     460.9
O-Si  [O]CCC(=O)O + FC[SiH2]        486.6

### O=C(O)CCO[SiH2]c1ccc(Cl)cc1

bond  radicals formed                         enthalpy of homolysis (kJ/mol)
C-C   [CH2]C(=O)O + [CH2]O[SiH2]c1ccc(Cl)cc1  357.1
Si-H  O=C(O)CCO[SiH]c1ccc(Cl)cc1 + [H]        390.8
C-C   O=[C]O + [CH2]CO[SiH2]c1ccc(Cl)cc1      397.0
C-H   O=C(O)C[CH]O[SiH2]c1ccc(Cl)cc1 + [H]    402.7
C-H   O=C(O)[CH]CO[SiH2]c1ccc(Cl)cc1 + [H]    405.1
C-Cl  O=C(O)CCO[SiH2]c1cc[c]cc1 + [Cl]        405.5
C-O   [CH2]CC(=O)O + [O][SiH2]c1ccc(Cl)cc1    409.5
C-Si  O=C(O)CCO[SiH2] + Clc1cc[c]cc1          432.2
O-H   [O]C(=O)CCO[SiH2]c1ccc(Cl)cc1 + [H]     460.7
C-O   O=[C]CCO[SiH2]c1ccc(Cl)cc1 + [OH]       461.2
C-H   O=C(O)CCO[SiH2]c1[c]cc(Cl)cc1 + [H]     466.1
C-H   O=C(O)CCO[SiH2]c1c[c]c(Cl)cc1 + [H]     477.5
O-Si  [O]CCC(=O)O + [SiH2]c1ccc(Cl)cc1        482.9